# Computed conformers of CC(C)O[C@]1(CS(C)(=O)=O)[C@@H](C)CC[C@@H]1C=O (gas phase, atoms numbered as in the SMILES, hydrogens last, ±0.1 kcal/mol)

conformer	shape	energy above the lowest (kcal/mol)
1	C1-C2-O4-C5 139°; C2-O4-C5-C6 168°; O4-C5-C6-S7 60°; C5-C6-S7-C8 -74°; C14-C15-C16-O17 -9°	0.00
2	C1-C2-O4-C5 150°; C2-O4-C5-C6 98°; O4-C5-C6-S7 62°; C5-C6-S7-C8 -62°; C14-C15-C16-O17 -18°	3.19
3	C1-C2-O4-C5 116°; C2-O4-C5-C6 60°; O4-C5-C6-S7 151°; C5-C6-S7-C8 -97°; C14-C15-C16-O17 151°	3.47
4	C1-C2-O4-C5 140°; C2-O4-C5-C6 168°; O4-C5-C6-S7 54°; C5-C6-S7-C8 161°; C14-C15-C16-O17 -6°	3.79
5	C1-C2-O4-C5 126°; C2-O4-C5-C6 69°; O4-C5-C6-S7 68°; C5-C6-S7-C8 -176°; C14-C15-C16-O17 9°	4.14